## Tautomers (computed, isolated molecules, 298.15 K, from a machine-learned potential, ±0.5 kcal/mol)

tautomer A: tautomer B | ΔH (A to B) (kcal/mol) | ΔG (A to B) (kcal/mol)
- C=C(O)ON1C=CNC=C1: CC(=O)ON1C=CNC=C1 | -22.2 | -23.1